Calculated positions (Å) and forces (kcal/mol/Å, ±0.2), distorted molecules. Atoms in the order of the SMILES, hydrogens last

C[C@H](CC(F)(F)F)OC(=O)CCC(=O)O:

Energy above the relaxed shape: 8.6 kcal/mol

{"atoms": ["C", "C", "C", "C", "F", "F", "F", "O", "C", "O", "C", "C", "C", "O", "O", "H", "H", "H", "H", "H", "H", "H", "H", "H", "H", "H"],
 "positions": [[0.732, -0.007, 2.385], [1.387, -0.132, 0.957], [2.666, 0.633, 0.896], [3.51, 0.381, -0.346], [3.777, -0.972, -0.421], [4.699, 0.985, -0.259], [2.883, 0.734, -1.482], [0.483, 0.451, -0.06], [-0.447, -0.353, -0.521], [-0.647, -1.457, -0.17], [-1.269, 0.407, -1.557], [-2.617, -0.294, -1.8], [-3.471, -0.278, -0.572], [-3.278, 0.376, 0.446], [-4.612, -0.959, -0.745], [1.392, -0.472, 3.14], [0.564, 1.021, 2.545], [-0.232, -0.539, 2.372], [1.518, -1.189, 0.717], [2.475, 1.695, 0.98], [3.286, 0.343, 1.737], [-1.422, 1.445, -1.238], [-0.648, 0.382, -2.472], [-2.433, -1.381, -2.045], [-3.142, 0.127, -2.634], [-5.106, -0.869, 0.065]],
 "forces": [[8.9, -37.0, -37.5], [-31.1, -7.0, 15.0], [15.2, 5.1, -11.0], [-9.5, -30.5, 11.5], [-5.0, 26.9, -6.3], [-9.9, 2.6, -8.8], [17.6, -2.4, 11.6], [40.8, 5.2, 31.7], [-26.1, 55.5, -24.2], [-5.7, -57.8, 15.0], [-5.8, -12.9, -8.9], [36.0, -33.7, 8.8], [-12.1, 36.4, 25.7], [5.1, -21.9, -28.2], [7.2, -10.5, -14.0], [-7.3, 9.5, -8.3], [-3.4, 26.4, 13.6], [9.0, 4.8, 1.3], [1.0, 4.3, -1.4], [-0.7, 6.1, -1.3], [2.5, -1.2, 2.6], [5.0, -7.6, -1.9], [-9.9, 5.3, 6.1], [-4.8, 25.4, 4.1], [-9.7, 6.9, -7.6], [-7.3, 2.0, 12.2]]}

Cc1ccc(C[C@H](Cl)CC=O)cc1:

Energy above the relaxed shape: 8.9 kcal/mol

{"atoms": ["C", "C", "C", "C", "C", "C", "C", "Cl", "C", "C", "O", "C", "C", "H", "H", "H", "H", "H", "H", "H", "H", "H", "H", "H", "H", "H"],
 "positions": [[-0.383, 3.189, -2.28], [-0.508, 1.963, -1.474], [-1.228, 2.009, -0.242], [-1.348, 0.815, 0.487], [-0.836, -0.393, 0.063], [-0.928, -1.623, 0.848], [0.082, -1.725, 2.041], [-0.43, -0.701, 3.413], [1.49, -1.379, 1.653], [2.156, -2.305, 0.662], [1.641, -3.325, 0.233], [-0.139, -0.415, -1.192], [0.025, 0.746, -1.881], [0.48, 3.196, -2.923], [-0.294, 4.103, -1.648], [-1.225, 3.379, -2.962], [-1.599, 2.915, 0.119], [-1.882, 0.882, 1.451], [-1.904, -1.73, 1.294], [-0.771, -2.503, 0.238], [0.015, -2.753, 2.444], [1.51, -0.331, 1.263], [2.12, -1.375, 2.58], [3.127, -2.014, 0.326], [0.231, -1.309, -1.538], [0.526, 0.722, -2.839]],
 "forces": [[-2.3, 39.8, -6.8], [-24.7, 0.2, 41.1], [39.6, -53.1, -39.2], [-20.3, 26.6, 24.3], [23.6, 10.0, -46.8], [4.7, -17.0, 34.9], [-17.1, -24.7, -14.2], [0.6, 4.9, 0.5], [20.4, 19.4, 14.7], [-40.8, -17.8, 2.2], [8.8, 14.7, 7.5], [-36.9, 29.2, 63.6], [1.8, 16.9, -28.4], [11.9, -4.9, -4.3], [-3.0, -15.9, -7.2], [-0.5, -6.1, 7.7], [-14.4, 27.2, 11.5], [7.7, -5.8, -13.3], [-10.5, -0.2, 2.8], [4.3, -2.8, -4.7], [3.3, 11.7, -7.4], [3.8, -17.3, 4.4], [-6.9, 1.1, -17.1], [23.7, 7.5, -5.8], [19.4, -43.5, -18.2], [3.9, -0.3, -1.6]]}

NC(=O)CC=C=Cc1cccs1:

Energy above the relaxed shape: 9.8 kcal/mol

{"atoms": ["N", "C", "O", "C", "C", "C", "C", "C", "C", "C", "C", "S", "H", "H", "H", "H", "H", "H", "H", "H", "H"],
 "positions": [[-0.264, -0.95, -2.612], [0.939, -0.661, -3.106], [1.199, -0.745, -4.31], [1.979, -0.15, -2.101], [1.864, -0.834, -0.781], [1.432, -0.21, 0.334], [1.024, 0.416, 1.419], [-0.401, 0.443, 1.77], [-0.957, 1.191, 2.795], [-2.319, 1.037, 2.888], [-2.884, 0.164, 1.944], [-1.559, -0.433, 0.959], [-0.504, -0.868, -1.602], [-1.0, -1.253, -3.28], [2.955, -0.315, -2.529], [1.863, 0.872, -1.995], [2.127, -1.866, -0.673], [1.707, 0.991, 2.037], [-0.368, 1.824, 3.444], [-2.963, 1.513, 3.646], [-3.869, -0.155, 1.816]],
 "forces": [[-51.4, -12.7, 20.6], [27.4, 9.3, -35.5], [-4.4, 0.7, 26.4], [-6.0, -51.6, -8.4], [-17.2, 34.4, 54.8], [25.0, -17.8, -35.4], [-12.8, -3.3, -12.3], [24.8, 25.9, 27.2], [33.5, -0.1, -6.9], [-72.3, -15.4, 0.3], [75.4, 25.2, 14.5], [-41.1, -16.4, -10.5], [10.4, -2.4, -34.9], [24.2, 10.3, 21.4], [5.4, -4.3, -5.7], [-8.9, 48.7, 5.8], [4.0, -11.5, -3.9], [-1.2, -4.5, -0.2], [-0.3, -1.1, -1.3], [12.4, -4.8, -11.0], [-27.0, -8.7, -4.9]]}